Enthalpies of isomers (computed, gas phase, 298.15 K)

C16H21N (±0.012 eV)

isomer: ΔH relative to the lowest isomer listed (eV)
CC(C)(C)/C=C/C=C/C=C\c1ccc(N)cc1: 0.104
CC(C)(C)/C=C/C=C\C=C/c1ccc(N)cc1: 0.167
CC(C)(C)/C=C/C=C\C=C\c1ccc(N)cc1: 0.055
CC(C)(C)/C=C/C=C/C=C/c1ccc(N)cc1: 0.000

C13H11F (±0.03 eV)

C#CC[C@@H]1[C@@H]2[C@H](c3ccc(F)cc3)[C@H]12: 4.102
Fc1cccc(Cc2ccccc2)c1: 0.000
CC#C[C@@H]1C=C(c2ccc(F)cc2)C1: 2.961
Fc1ccc([C@H]2[C@@H]3C=CC=C[C@@H]32)cc1: 1.502
Fc1ccc2cccc(C3CC3)c2c1: 0.611